Computed conformers of O=C(CCO)OC(=O)CC1CC1 (isolated molecules, atoms numbered as in the SMILES, hydrogens last, machine-learned potential, ±0.004 eV)

| conformer | shape | relative energy (eV) |
| --- | --- | --- |
| 1 | O1-C2-C3-C4 8°; C2-C3-C4-O5 -64°; C3-C4-O5-H17 68°; O1-C2-O6-C7 -114°; C2-O6-C7-O8 4°; hydrogen bond O5-H···O1 2.23 Å | 0.000 |
| 2 | O1-C2-C3-C4 6°; C2-C3-C4-O5 -64°; C3-C4-O5-H17 67°; O1-C2-O6-C7 -8°; C2-O6-C7-O8 135°; hydrogen bond O5-H···O1 2.20 Å | 0.008 |
| 3 | O1-C2-C3-C4 17°; C2-C3-C4-O5 -67°; C3-C4-O5-H17 64°; O1-C2-O6-C7 155°; C2-O6-C7-O8 -13°; hydrogen bond O5-H···O1 2.16 Å | 0.012 |
| 4 | O1-C2-C3-C4 -4°; C2-C3-C4-O5 -62°; C3-C4-O5-H17 71°; O1-C2-O6-C7 -138°; C2-O6-C7-O8 10°; hydrogen bond O5-H···O1 2.26 Å | 0.013 |
| 5 | O1-C2-C3-C4 -38°; C2-C3-C4-O5 -68°; C3-C4-O5-H17 166°; O1-C2-O6-C7 3°; C2-O6-C7-O8 -110° | 0.060 |